Distorted molecules, computed positions (bohr) and forces (hartree/bohr, ±0.00018). Atoms in the order of the SMILES, hydrogens last

**C#CC[C@@H]1CC[C@H](c2ccccc2)C1=O**

Energy above the relaxed shape: 0.2879 hartree

atom	x (bohr)	y (bohr)	z (bohr)	Fx (hartree/bohr)	Fy (hartree/bohr)	Fz (hartree/bohr)
C1	2.442	-1.879	4.082	-0.0011	0.0027	0.0027
C2	1.237	-0.109	4.736	-0.0115	0.0013	-0.0002
C3	-0.387	2.006	5.027	0.0196	0.0299	0.0913
C4	-1.811	2.500	2.745	-0.1120	0.0807	-0.0079
C5	-3.879	0.459	1.810	0.0929	0.0519	-0.0110
C6	-4.128	1.426	-0.932	0.1601	-0.2968	-0.0214
C7	-1.221	1.763	-1.849	-0.1421	0.1768	-0.0013
C8	0.477	-0.031	-2.494	0.0063	-0.1531	-0.0221
C9	2.811	0.516	-3.319	0.0451	-0.0999	-0.0136
C10	4.623	-1.434	-3.929	-0.0957	-0.0958	0.0303
C11	4.053	-4.395	-3.690	-0.0136	0.1416	0.0318
C12	1.634	-4.499	-2.515	0.0388	-0.1527	-0.0749
C13	-0.193	-2.819	-2.398	0.0594	0.1297	0.0017
C14	-0.467	3.324	0.465	0.0491	-0.0382	0.0026
O15	1.432	4.542	0.592	0.0164	0.0283	-0.0051
H16	3.289	-3.528	3.639	0.0256	-0.0394	-0.0119
H17	1.006	3.553	5.690	-0.0286	-0.0109	-0.0181
H18	-1.636	1.722	6.861	0.0184	0.0044	-0.0405
H19	-3.160	4.736	3.070	0.0345	-0.0619	-0.0038
H20	-5.505	0.823	2.756	-0.0472	-0.0077	0.0361
H21	-2.632	-1.131	2.318	-0.0280	-0.0153	-0.0169
H22	-5.260	2.701	-1.075	-0.1266	0.1562	-0.0264
H23	-4.739	-0.632	-2.132	0.0006	0.0677	0.0260
H24	-1.536	3.454	-3.447	0.0182	-0.0434	0.0308
H25	3.417	2.285	-3.369	0.0262	0.0781	-0.0049
H26	6.408	-1.131	-4.304	0.0876	0.0314	-0.0263
H27	5.394	-5.966	-3.841	-0.0076	0.0134	-0.0031
H28	1.061	-6.677	-2.900	-0.0024	0.0449	0.0317
H29	-1.896	-3.268	-1.816	-0.0824	-0.0239	0.0245

**CC(=O)C(=O)CC(=O)C(N)=O**

Energy above the relaxed shape: 0.2833 hartree

atom	x (bohr)	y (bohr)	z (bohr)	Fx (hartree/bohr)	Fy (hartree/bohr)	Fz (hartree/bohr)
C1	-3.832	-0.615	3.411	-0.0775	0.0737	-0.1432
C2	-2.169	0.703	1.777	0.2065	0.0556	0.0505
O3	0.488	1.501	2.693	-0.1472	-0.0402	-0.0356
C4	-2.277	1.585	-0.905	0.1596	0.0029	0.0823
O5	-4.033	1.673	-2.050	-0.1996	-0.0016	-0.0997
C6	0.073	2.667	-2.219	-0.0111	-0.2720	-0.1028
C7	2.539	0.778	-2.242	-0.0111	0.0456	0.0835
O8	4.511	1.769	-1.605	0.0088	-0.0025	-0.0276
C9	2.384	-2.088	-1.377	-0.1278	0.0545	0.0047
N10	4.661	-2.868	-0.868	-0.0146	-0.1666	0.0323
O11	-0.002	-2.755	-0.810	0.1208	-0.0031	-0.0308
H12	-5.605	0.701	3.101	0.0206	-0.0122	0.0099
H13	-3.656	-0.611	5.178	0.0322	-0.0119	0.1416
H14	-4.698	-2.036	2.416	-0.0102	-0.0540	-0.0140
H15	-0.324	2.013	-4.414	-0.0071	0.0388	0.0466
H16	0.439	4.335	-1.931	0.0481	0.1745	0.0292
H17	6.240	-2.073	-0.437	0.0263	0.0453	-0.0042
H18	4.859	-4.937	-0.194	-0.0170	0.0732	-0.0226

**C/[N+]([O-])=C/C(N)=O**

Energy above the relaxed shape: 0.1219 hartree

atom	x (bohr)	y (bohr)	z (bohr)	Fx (hartree/bohr)	Fy (hartree/bohr)	Fz (hartree/bohr)
C1	-1.723	-0.257	3.740	0.0776	-0.1053	-0.0773
N2	-0.295	0.514	0.979	-0.0820	0.0321	0.2058
O3	0.066	2.772	1.472	0.0377	0.0560	-0.0490
C4	-0.155	-1.218	-0.490	0.0132	-0.1123	-0.1280
C5	1.093	-0.756	-3.145	-0.0411	-0.0454	0.0242
N6	1.950	1.629	-3.203	0.0864	0.0174	-0.1285
O7	1.034	-2.536	-4.695	0.0173	0.0503	0.0239
H8	-0.340	0.020	5.069	0.0292	0.0171	0.0292
H9	-2.039	-2.304	3.571	-0.0099	0.0072	0.0066
H10	-3.215	0.799	3.726	-0.0853	0.0625	0.0033
H11	-1.122	-3.209	-0.074	0.0283	0.0515	-0.0106
H12	1.531	3.156	-2.238	-0.0160	0.0058	0.0330
H13	3.220	2.309	-4.986	-0.0555	-0.0370	0.0674

**N=C(CB(O)O)B(O)O**

Energy above the relaxed shape: 0.4355 hartree

atom	x (bohr)	y (bohr)	z (bohr)	Fx (hartree/bohr)	Fy (hartree/bohr)	Fz (hartree/bohr)
N1	1.511	-2.822	0.366	0.1490	-0.1872	-0.1350
C2	0.467	-1.066	0.942	-0.2362	0.3238	0.0639
C3	-0.439	1.685	-1.362	0.4356	-0.0865	0.0403
B4	1.482	0.727	-3.542	-0.1874	0.2565	0.0118
O5	0.698	2.936	-5.733	-0.1259	-0.0148	0.1496
O6	2.563	-1.089	-4.197	0.1219	-0.2137	-0.0003
B7	-1.511	-0.722	3.885	-0.0109	0.2283	-0.2534
O8	-1.109	-2.275	5.377	0.0947	-0.1925	0.0528
O9	-2.937	1.553	4.035	0.0321	-0.0775	0.0736
H10	1.578	-3.410	2.022	0.0252	-0.0890	0.0812
H11	-1.918	1.333	-1.576	-0.4098	-0.0927	-0.0685
H12	-0.047	3.122	-0.334	0.0282	0.0995	0.0612
H13	2.011	2.593	-6.525	0.1686	-0.0303	-0.1299
H14	2.735	-2.455	-2.555	-0.0100	0.0386	-0.0420
H15	-1.744	-2.053	6.840	-0.0636	0.0100	0.1525
H16	-3.500	2.450	2.698	-0.0117	0.0274	-0.0578

**N#Cc1cccnc1C(=O)N=[N+]=[N-]**

Energy above the relaxed shape: 0.0178 hartree

atom	x (bohr)	y (bohr)	z (bohr)	Fx (hartree/bohr)	Fy (hartree/bohr)	Fz (hartree/bohr)
N1	2.129	-6.102	-1.033	-0.0008	0.0008	0.0002
C2	1.779	-3.989	-0.585	0.0014	-0.0009	-0.0001
C3	1.697	-1.342	-0.005	0.0020	0.0028	0.0008
C4	3.980	-0.150	0.580	0.0006	-0.0002	-0.0003
C5	3.972	2.404	1.130	-0.0002	-0.0002	0.0001
C6	1.680	3.692	1.075	0.0001	-0.0019	-0.0006
N7	-0.509	2.588	0.514	-0.0047	-0.0050	-0.0015
C8	-0.507	0.127	-0.010	-0.0054	-0.0145	-0.0023
C9	-3.024	-1.245	-0.621	0.0328	0.2115	0.0263
O10	-3.266	-3.316	-0.857	-0.0233	-0.1783	-0.0208
N11	-4.964	0.724	-0.819	0.0021	-0.0191	-0.0014
N12	-7.026	-0.329	-1.312	0.0002	0.0078	0.0007
N13	-8.961	-1.076	-1.753	-0.0050	-0.0035	-0.0012
H14	5.705	-1.240	0.589	0.0004	0.0001	0.0001
H15	5.700	3.385	1.594	0.0000	0.0000	0.0000
H16	1.595	5.689	1.495	-0.0002	0.0006	0.0000

**CC#CCC(=O)N(C)C[C@@H]1CO1**

Energy above the relaxed shape: 0.1245 hartree

atom	x (bohr)	y (bohr)	z (bohr)	Fx (hartree/bohr)	Fy (hartree/bohr)	Fz (hartree/bohr)
C1	-1.854	-2.275	6.289	-0.1963	-0.1060	0.1497
C2	-0.166	-1.366	5.012	0.3930	0.2131	-0.2998
C3	1.841	-0.281	3.501	-0.1711	-0.0940	0.1328
C4	3.752	0.860	1.865	-0.0009	0.0003	0.0000
C5	2.561	1.901	-0.546	-0.0008	0.0010	-0.0017
O6	2.459	4.179	-0.902	0.0002	-0.0002	0.0003
N7	1.595	0.205	-2.218	0.0002	-0.0005	0.0002
C8	1.536	-2.514	-1.827	-0.0001	-0.0002	0.0001
C9	0.260	1.202	-4.390	0.0000	-0.0001	0.0002
C10	-2.524	1.595	-3.946	-0.0007	0.0001	0.0005
C11	-3.604	1.936	-1.434	0.0005	0.0000	-0.0005
O12	-3.863	-0.427	-2.752	0.0001	0.0002	-0.0001
H13	-3.602	-2.367	5.209	-0.0104	-0.0041	0.0035
H14	-1.368	-4.181	6.890	-0.0065	-0.0074	0.0066
H15	-2.192	-1.135	7.966	-0.0080	-0.0019	0.0085
H16	5.231	-0.507	1.428	0.0006	-0.0007	-0.0002
H17	4.630	2.469	2.795	0.0000	0.0003	0.0001
H18	3.086	-3.108	-0.624	-0.0002	0.0001	0.0001
H19	-0.242	-3.118	-0.989	0.0001	0.0001	0.0000
H20	1.751	-3.436	-3.653	0.0002	0.0001	-0.0004
H21	1.102	3.009	-4.894	0.0002	0.0002	-0.0001
H22	0.515	-0.111	-5.959	-0.0001	-0.0001	0.0000
H23	-3.521	2.422	-5.537	0.0001	0.0000	0.0000
H24	-5.342	2.995	-1.235	0.0000	0.0000	0.0001
H25	-2.381	1.874	0.204	-0.0001	-0.0003	0.0000